Enthalpies of homolysis (computed, isolated molecules, 298.15 K, ±0.02 eV):

CS(=O)(=O)c1cc(CN)n[nH]1:

| bond | radicals formed | enthalpy of homolysis (eV) |
| --- | --- | --- |
| C-H | CS(=O)(=O)c1[c]c(CN)n[nH]1 + hydrogen atom, [H] | 5.285 |
| N-H | CS(=O)(=O)C1=CC(CN)=N[N]1 + hydrogen atom, [H] | 4.670 |
| C-H | [CH2]S(=O)(=O)c1cc(CN)n[nH]1 + hydrogen atom, [H] | 4.516 |
| C-C | CS(=O)(=O)c1c[c]n[nH]1 + [CH2]N | 4.438 |
| N-H | CS(=O)(=O)c1cc(C[NH])n[nH]1 + hydrogen atom, [H] | 4.345 |
| C-S | C[S](=O)=O + NCc1c[c][nH]n1 | 3.777 |
| C-H | CS(=O)(=O)c1cc([CH]N)n[nH]1 + hydrogen atom, [H] | 3.627 |
| C-N | [CH2]c1cc(S(C)(=O)=O)[nH]n1 + amino radical, [NH2] | 3.299 |
| C-S | methyl radical, [CH3] + NCc1cc([S](=O)=O)[nH]n1 | 3.173 |

CS(=O)(=O)c1cc(CO)[nH]n1:

| bond | radicals formed | enthalpy of homolysis (eV) |
| --- | --- | --- |
| C-H | CS(=O)(=O)c1[c]c(CO)[nH]n1 + hydrogen atom, [H] | 5.322 |
| N-H | CS(=O)(=O)C1=N[N]C(CO)=C1 + hydrogen atom, [H] | 4.723 |
| C-C | CS(=O)(=O)c1c[c][nH]n1 + [CH2]O | 4.682 |
| O-H | CS(=O)(=O)c1cc(C[O])[nH]n1 + hydrogen atom, [H] | 4.583 |
| C-H | [CH2]S(=O)(=O)c1cc(CO)[nH]n1 + hydrogen atom, [H] | 4.542 |
| C-S | C[S](=O)=O + OCc1c[c]n[nH]1 | 3.687 |
| C-H | CS(=O)(=O)c1cc([CH]O)[nH]n1 + hydrogen atom, [H] | 3.654 |
| C-O | [CH2]c1cc(S(C)(=O)=O)n[nH]1 + hydroxyl radical, [OH] | 3.553 |
| C-S | methyl radical, [CH3] + O=[S](=O)c1cc(CO)[nH]n1 | 3.171 |

CS(=O)(=O)c1cc(CO)n[nH]1:

| bond | radicals formed | enthalpy of homolysis (eV) |
| --- | --- | --- |
| C-H | CS(=O)(=O)c1[c]c(CO)n[nH]1 + hydrogen atom, [H] | 5.284 |
| N-H | CS(=O)(=O)C1=CC(CO)=N[N]1 + hydrogen atom, [H] | 4.702 |
| O-H | CS(=O)(=O)c1cc(C[O])n[nH]1 + hydrogen atom, [H] | 4.582 |
| C-C | CS(=O)(=O)c1c[c]n[nH]1 + [CH2]O | 4.580 |
| C-H | [CH2]S(=O)(=O)c1cc(CO)n[nH]1 + hydrogen atom, [H] | 4.519 |
| C-S | C[S](=O)=O + OCc1c[c][nH]n1 | 3.759 |
| C-O | [CH2]c1cc(S(C)(=O)=O)[nH]n1 + hydroxyl radical, [OH] | 3.627 |
| C-H | CS(=O)(=O)c1cc([CH]O)n[nH]1 + hydrogen atom, [H] | 3.610 |
| C-S | methyl radical, [CH3] + O=[S](=O)c1cc(CO)n[nH]1 | 3.182 |

CS(=O)(=O)c1cc(O)[nH]n1:

| bond | radicals formed | enthalpy of homolysis (eV) |
| --- | --- | --- |
| C-H | CS(=O)(=O)c1[c]c(O)[nH]n1 + hydrogen atom, [H] | 5.337 |
| C-O | CS(=O)(=O)c1c[c][nH]n1 + hydroxyl radical, [OH] | 5.047 |
| C-H | [CH2]S(=O)(=O)c1cc(O)[nH]n1 + hydrogen atom, [H] | 4.547 |
| N-H | CS(=O)(=O)C1=N[N]C(O)=C1 + hydrogen atom, [H] | 4.234 |
| C-S | C[S](=O)=O + Oc1c[c]n[nH]1 | 3.650 |
| O-H | CS(=O)(=O)c1cc([O])[nH]n1 + hydrogen atom, [H] | 3.427 |
| C-S | methyl radical, [CH3] + O=[S](=O)c1cc(O)[nH]n1 | 3.161 |

CS(=O)(=O)c1cc(S)[nH]n1:

| bond | radicals formed | enthalpy of homolysis (eV) |
| --- | --- | --- |
| C-H | CS(=O)(=O)c1[c]c(S)[nH]n1 + hydrogen atom, [H] | 5.352 |
| C-H | [CH2]S(=O)(=O)c1cc(S)[nH]n1 + hydrogen atom, [H] | 4.547 |
| N-H | CS(=O)(=O)C1=N[N]C(S)=C1 + hydrogen atom, [H] | 4.359 |
| C-S | CS(=O)(=O)c1c[c][nH]n1 + sulfanyl radical, [SH] | 4.101 |
| C-S | C[S](=O)=O + Sc1c[c]n[nH]1 | 3.651 |
| S-H | CS(=O)(=O)c1cc([S])[nH]n1 + hydrogen atom, [H] | 3.365 |
| C-S | methyl radical, [CH3] + O=[S](=O)c1cc(S)[nH]n1 | 3.182 |

CSc1cc(C#N)[nH]n1:

| bond | radicals formed | enthalpy of homolysis (eV) |
| --- | --- | --- |
| C-C | CSc1c[c][nH]n1 + [C]#N | 5.968 |
| C-H | CSc1[c]c(C#N)[nH]n1 + hydrogen atom, [H] | 5.307 |
| N-H | CSC1=N[N]C(C#N)=C1 + hydrogen atom, [H] | 4.159 |
| C-H | [CH2]Sc1cc(C#N)[nH]n1 + hydrogen atom, [H] | 4.137 |
| C-S | C[S] + N#Cc1c[c]n[nH]1 | 3.994 |
| C-S | methyl radical, [CH3] + N#Cc1cc([S])n[nH]1 | 3.037 |

CSc1cc(C(C)=O)n[nH]1:

| bond | radicals formed | enthalpy of homolysis (eV) |
| --- | --- | --- |
| C-H | CSc1[c]c(C(C)=O)n[nH]1 + hydrogen atom, [H] | 5.305 |
| C-C | CSc1c[c]n[nH]1 + acetyl radical, C[C]=O | 4.495 |
| N-H | CSC1=CC(C(C)=O)=N[N]1 + hydrogen atom, [H] | 4.257 |
| C-H | [CH2]C(=O)c1cc(SC)[nH]n1 + hydrogen atom, [H] | 4.159 |
| C-H | [CH2]Sc1cc(C(C)=O)n[nH]1 + hydrogen atom, [H] | 4.136 |
| C-S | C[S] + CC(=O)c1c[c][nH]n1 | 4.038 |
| C-C | CSc1cc([C]=O)n[nH]1 + methyl radical, [CH3] | 3.799 |
| C-S | methyl radical, [CH3] + CC(=O)c1cc([S])[nH]n1 | 2.780 |

CSc1cc(C(C)C)n[nH]1:

| bond | radicals formed | enthalpy of homolysis (eV) |
| --- | --- | --- |
| C-H | CSc1[c]c(C(C)C)n[nH]1 + hydrogen atom, [H] | 5.221 |
| C-C | CSc1c[c]n[nH]1 + isopropyl radical, C[CH]C | 4.629 |
| C-H | [CH2]C(C)c1cc(SC)[nH]n1 + hydrogen atom, [H] | 4.419 |
| N-H | CSC1=CC(C(C)C)=N[N]1 + hydrogen atom, [H] | 4.185 |
| C-H | [CH2]Sc1cc(C(C)C)n[nH]1 + hydrogen atom, [H] | 4.139 |
| C-S | C[S] + CC(C)c1c[c][nH]n1 | 4.018 |
| C-H | CSc1cc([C](C)C)n[nH]1 + hydrogen atom, [H] | 3.785 |
| C-C | C[CH]c1cc(SC)[nH]n1 + methyl radical, [CH3] | 3.430 |
| C-S | methyl radical, [CH3] + CC(C)c1cc([S])[nH]n1 | 2.711 |